Computed positions (Å) and forces (meV/Å, ±9), distorted molecules. Atoms in the order of the SMILES, hydrogens last

# CS(=O)(=O)/C=C/CO

Energy above the relaxed shape: 544 meV

atom x y z Fx Fy Fz
C1 -0.753 2.381 0.806 2270 1038 -2572
S2 -0.175 0.854 1.480 184 26 -178
O3 1.204 1.020 1.834 -9 -21 38
O4 -1.128 0.423 2.460 -46 51 7
C5 -0.276 -0.249 0.123 8 -27 -1
C6 0.832 -0.776 -0.390 -20 -13 4
C7 0.845 -1.787 -1.491 -19 -17 19
O8 -0.437 -2.186 -1.924 1 1 -1
H9 -0.751 3.091 1.630 111 73 -107
H10 -1.763 2.243 0.431 55 47 -154
H11 0.060 2.764 -0.137 -2561 -1198 2958
H12 -1.272 -0.498 -0.215 3 9 2
H13 1.790 -0.474 0.017 12 15 6
H14 1.343 -1.358 -2.360 8 10 -20
H15 1.446 -2.645 -1.175 -3 4 0
H16 -0.828 -2.739 -1.245 8 2 0

# N#CCC(O)(O)CBr

Energy above the relaxed shape: 2636 meV

atom x y z Fx Fy Fz
N1 2.298 -1.478 1.458 -65 65 79
C2 1.359 -0.804 1.435 -115 117 -511
C3 0.199 0.079 1.369 1162 1862 1014
C4 -0.326 0.436 0.046 -4216 -8948 -631
O5 -1.016 -1.232 -0.140 766 623 345
O6 -1.475 1.037 0.093 -719 3132 569
C7 0.509 0.367 -1.108 1670 2258 -1353
Br8 -0.401 0.368 -2.826 -37 112 360
H9 0.506 1.098 1.596 675 198 1448
H10 -0.542 -0.229 2.104 -284 65 -565
H11 -1.283 -1.357 -1.058 109 128 6
H12 -1.886 1.131 -0.773 266 -99 -104
H13 1.286 -0.388 -1.170 -344 -21 512
H14 0.933 1.358 -0.984 1131 507 -1167